Isomers (calculated, gas phase, 298.15 K):

C13H17F3N2O3 (±0.04 eV)

isomer: relative enthalpy (eV)
C[C@H](OC(F)(F)F)O[C@@]1(NCc2cccnc2)CCCO1: 0.000
CO[C@H]1[C@H](C#N)[C@@H](OC(F)(F)F)C[C@H]2CNC[C@@H](C=O)[C@@H]21: 0.417
O=C(N[C@H]1CCCCCC[C@@H]1OC(F)(F)F)c1ccon1: 0.648

C11H17Cl2NO5S2Si (±0.014 eV)

C=C([C@H](C=O)[Si@](C)(CC(=O)O)[C@@]1(Cl)SCC[C@H]1Cl)S(N)(=O)=O: 0.000
C=C([C@H](C=O)[Si@](C)(CC(=O)O)[C@]1(Cl)SCC[C@H]1Cl)S(N)(=O)=O: 0.044
C=C([C@H](C=O)[Si@](C)(CC(=O)O)[C@@]1(Cl)SCC[C@@H]1Cl)S(N)(=O)=O: 0.116
C=C([C@H](C=O)[Si@@](C)(CC(=O)O)[C@]1(Cl)SCC[C@H]1Cl)S(N)(=O)=O: 0.170

C17H26N2 (±0.013 eV)

C[C@H](c1ccnnc1)[C@H]1CCCC[C@@H]2CCCC[C@H]21: 0.000
C[C@H](c1ccnnc1)[C@H]1CCCC[C@H]2CCCC[C@@H]21: 0.007
C[C@H](c1ccnnc1)[C@@H]1CCCC[C@H]2CCCC[C@@H]21: 0.015
C[C@H](c1ccnnc1)[C@H]1CCCC[C@H]2CCCC[C@H]21: 0.153

C12H23N5O5S (±0.014 eV)

C[C@](CO)(OCN)[C@@]1(S(=O)(=O)Nc2cn[nH]c2)CCOCCN1: 0.000
C[C@](CO)(OCN)[C@]1(S(=O)(=O)Nc2cn[nH]c2)CCOCCN1: 0.110

C4H5FO2 (±0.007 eV)

O=C(/C=C\O)CF: 0.000
O=C(/C=C/O)CF: 0.337

C9H14O3 (±0.01 eV)

C=C(CO/C=C/COC)C(C)=O: 0.000
C=C(CO/C=C\COC)C(C)=O: 0.039

C17H23N3S (±0.013 eV)

c1cc(NC[C@]23CCCC[C@@H]2CCNC3)c2sncc2c1: 0.000
c1cc(NC[C@]23CCCC[C@H]2CCNC3)c2sncc2c1: 0.131

C9H14O4 (±0.02 eV)

COC(=O)[C@H]1CC[C@@H](CC(=O)O)C1: 0.000
CC(=O)CC[C@H](CC=O)CC(=O)O: 0.510
C=CCCC(=O)OC(=O)CCOC: 1.696
OCCCOCOCc1ccco1: 2.569
C=CO[C@H](/C=C/COC)C(=O)OC: 3.120